# Conformers, computed (isolated molecules, atoms numbered as in the SMILES, hydrogens last, ±0.1 kcal/mol)

## COC(=O)[C@@H]1C(=O)NC(=O)[C@H]1CCl

| conformer | shape | ΔE (kcal/mol) |
| --- | --- | --- |
| 1 | C1-O2-C3-O4 -2°; O2-C3-C5-C6 -95°; C9-C11-C12-Cl13 -179° | 0.00 |
| 2 | C1-O2-C3-O4 2°; O2-C3-C5-C6 53°; C9-C11-C12-Cl13 63° | 0.60 |
| 3 | C1-O2-C3-O4 1°; O2-C3-C5-C6 71°; C9-C11-C12-Cl13 -177° | 1.40 |
| 4 | C1-O2-C3-O4 -3°; O2-C3-C5-C6 -93°; C9-C11-C12-Cl13 -77° | 3.60 |

## CC(=O)[C@@](N)(C#N)COC(F)(F)F

| conformer | shape | ΔE (kcal/mol) |
| --- | --- | --- |
| 1 | C1-C2-C4-N5 173°; C2-C4-N5-H17 50°; C2-C4-C8-O9 57°; C4-C8-O9-C10 179°; C8-O9-C10-F11 180° | 0.00 |
| 2 | C1-C2-C4-N5 -51°; C2-C4-N5-H17 -171°; C2-C4-C8-O9 178°; C4-C8-O9-C10 179°; C8-O9-C10-F11 -61° | 0.37 |
| 3 | C1-C2-C4-N5 170°; C2-C4-N5-H17 143°; C2-C4-C8-O9 51°; C4-C8-O9-C10 172°; C8-O9-C10-F11 -61°; hydrogen bond N5-H···O3 2.11 Å | 0.65 |
| 4 | C1-C2-C4-N5 171°; C2-C4-N5-H17 146°; C2-C4-C8-O9 -71°; C4-C8-O9-C10 -177°; C8-O9-C10-F11 -61° | 0.69 |
| 5 | C1-C2-C4-N5 167°; C2-C4-N5-H17 163°; C2-C4-C8-O9 179°; C4-C8-O9-C10 -179°; C8-O9-C10-F11 -61° | 0.75 |

## C[C@@H](Br)[C@@H]1CO1

| conformer | shape | ΔE (kcal/mol) |
| --- | --- | --- |
| 1 | C1-C2-C4-C5 146° | 0.00 |
| 2 | C1-C2-C4-C5 27° | 1.70 |
| 3 | C1-C2-C4-C5 -96° | 2.25 |